Reaction enthalpies from bond strengths (calculated, gas phase, 298.15 K, bond dissociation enthalpies in kJ/mol, from a machine-learned potential, ±2 kJ/mol)

CS(=O)(=O)c1ccc2c(CN)c[nH]c2c1 + Br -> CS(=O)(=O)c1ccc2c(Br)c[nH]c2c1 + CN: ΔH 42.4 kJ/mol
  broken: C-C in CS(=O)(=O)c1ccc2c(CN)c[nH]c2c1 431.8, Br-H in Br 364.7
  formed: C-Br in CS(=O)(=O)c1ccc2c(Br)c[nH]c2c1 366.3, C-H in CN 387.8

CC(=O)c1cocc1C#N + C -> Cc1cocc1C#N + CC=O: ΔH 32.6 kJ/mol
  broken: C-C in CC(=O)c1cocc1C#N 442.0, C-H in C 438.0
  formed: C-C in Cc1cocc1C#N 474.5, C-H in CC=O 372.9